**Calculated deprotonation enthalpy by substituent (gas phase, 298.15 K, from a machine-learned potential, ±2 kJ/mol)**

substituent: molecule, product, deprotonation enthalpy (kJ/mol)
benzyl: O=[N+]([O-])CCCCCCc1ccccc1, O=[N+]([O-])[CH-]CCCCCc1ccccc1, 1460.7
acetoxy: CC(=O)OCCCCC[N+](=O)[O-], CC(=O)OCCCC[CH-][N+](=O)[O-], 1462.7
methoxycarbonyl: COC(=O)CCCCC[N+](=O)[O-], COC(=O)CCCC[CH-][N+](=O)[O-], 1466.8
amino: NCCCCC[N+](=O)[O-], NCCCC[CH-][N+](=O)[O-], 1467.8
mercapto: O=[N+]([O-])CCCCCS, O=[N+]([O-])[CH-]CCCCS, 1473.4
aminomethyl: NCCCCCC[N+](=O)[O-], NCCCCC[CH-][N+](=O)[O-], 1479.1
hydroxy: O=[N+]([O-])CCCCCO, O=[N+]([O-])[CH-]CCCCO, 1479.7
vinyl: C=CCCCCC[N+](=O)[O-], C=CCCCC[CH-][N+](=O)[O-], 1483.3